# Computed electron affinities of radicals (isolated molecules, 298.15 K, machine-learned potential, ±0.5 kcal/mol)

radical	anion	electron affinity (kcal/mol)
CC(C[CH]C=O)N(C)C	CC(C[CH-]C=O)N(C)C	42.5
O=C1[N]CC1c1ccc(F)cc1	O=C1[N-]CC1c1ccc(F)cc1	70.5
O=C1NC[C]1c1ccc(F)cc1	O=C1NC[C-]1c1ccc(F)cc1	45.8